Bond dissociation enthalpies (computed, isolated molecules, 298.15 K, machine-learned potential, ±0.02 eV):

**C=C(C)c1cc(C(F)(F)F)on1**

bond: radicals formed | bond dissociation enthalpy (eV)
C-C: C=[C]c1cc(C(F)(F)F)on1 + methyl radical, [CH3] | 4.346
C-C: C=[C]C + FC(F)(F)c1c[c]no1 | 5.246
C-C: C=C(C)c1c[c]on1 + F[C](F)F | 4.848
C-F: C=C(C)c1cc([C](F)F)on1 + fluorine atom, [F] | 5.138
C-H: [CH]=C(C)c1cc(C(F)(F)F)on1 + hydrogen atom, [H] | 4.870
C-H: [CH2]C(=C)c1cc(C(F)(F)F)on1 + hydrogen atom, [H] | 3.913
C-H: C=C(C)c1[c]c(C(F)(F)F)on1 + hydrogen atom, [H] | 5.287

**C=C(C)c1cc(C(F)F)no1**

C-C: C=[C]c1cc(C(F)F)no1 + methyl radical, [CH3] | 4.243
C-C: C=[C]C + FC(F)c1c[c]on1 | 5.357
C-C: C=C(C)c1c[c]no1 + F[CH]F | 4.744
C-F: C=C(C)c1cc([CH]F)no1 + fluorine atom, [F] | 4.771
C-H: [CH]=C(C)c1cc(C(F)F)no1 + hydrogen atom, [H] | 4.915
C-H: [CH2]C(=C)c1cc(C(F)F)no1 + hydrogen atom, [H] | 3.906
C-H: C=C(C)c1[c]c(C(F)F)no1 + hydrogen atom, [H] | 5.305
C-H: C=C(C)c1cc([C](F)F)no1 + hydrogen atom, [H] | 4.255

**C=CCc1cc(CC(=O)O)no1**

C-C: vinyl radical, [CH]=C + [CH2]c1cc(CC(=O)O)no1 | 3.818
C-C: allyl radical, [CH2]C=C + O=C(O)Cc1c[c]on1 | 4.201
C-C: C=CCc1c[c]no1 + [CH2]C(=O)O | 4.500
C-C: [CH2]c1cc(CC=C)on1 + O=[C]O | 3.601
C-O: C=CCc1cc(C[C]=O)no1 + hydroxyl radical, [OH] | 4.746
C-H: [CH]=CCc1cc(CC(=O)O)no1 + hydrogen atom, [H] | 4.832
C-H: C=[C]Cc1cc(CC(=O)O)no1 + hydrogen atom, [H] | 4.730
C-H: C=C[CH]c1cc(CC(=O)O)no1 + hydrogen atom, [H] | 3.387
C-H: C=CCc1[c]c(CC(=O)O)no1 + hydrogen atom, [H] | 5.286
C-H: C=CCc1cc([CH]C(=O)O)no1 + hydrogen atom, [H] | 3.757
O-H: C=CCc1cc(CC([O])=O)no1 + hydrogen atom, [H] | 4.771

**C=CCc1cc(CC)no1**

C-C: vinyl radical, [CH]=C + [CH2]c1cc(CC)no1 | 3.799
C-C: allyl radical, [CH2]C=C + CCc1c[c]on1 | 4.155
C-C: C=CCc1c[c]no1 + ethyl radical, [CH2]C | 4.680
C-C: [CH2]c1cc(CC=C)on1 + methyl radical, [CH3] | 3.513
C-H: [CH]=CCc1cc(CC)no1 + hydrogen atom, [H] | 4.819
C-H: C=[C]Cc1cc(CC)no1 + hydrogen atom, [H] | 4.710
C-H: C=C[CH]c1cc(CC)no1 + hydrogen atom, [H] | 3.423
C-H: C=CCc1[c]c(CC)no1 + hydrogen atom, [H] | 5.238
C-H: C=CCc1cc([CH]C)no1 + hydrogen atom, [H] | 3.899
C-H: [CH2]Cc1cc(CC=C)on1 + hydrogen atom, [H] | 4.414

**C=CCc1cc(CC)on1**

C-C: vinyl radical, [CH]=C + [CH2]c1cc(CC)on1 | 3.963
C-C: allyl radical, [CH2]C=C + CCc1c[c]no1 | 4.071
C-C: C=CCc1c[c]on1 + ethyl radical, [CH2]C | 4.807
C-C: [CH2]c1cc(CC=C)no1 + methyl radical, [CH3] | 3.370
C-H: [CH]=CCc1cc(CC)on1 + hydrogen atom, [H] | 4.828
C-H: C=[C]Cc1cc(CC)on1 + hydrogen atom, [H] | 4.712
C-H: C=C[CH]c1cc(CC)on1 + hydrogen atom, [H] | 3.460
C-H: C=CCc1[c]c(CC)on1 + hydrogen atom, [H] | 5.257
C-H: C=CCc1cc([CH]C)on1 + hydrogen atom, [H] | 3.778
C-H: [CH2]Cc1cc(CC=C)no1 + hydrogen atom, [H] | 4.439

**C=CCc1ccon1**

C-C: vinyl radical, [CH]=C + [CH2]c1ccon1 | 3.977
C-C: allyl radical, [CH2]C=C + [c]1ccon1 | 4.102
C-H: [CH]=CCc1ccon1 + hydrogen atom, [H] | 4.829
C-H: C=[C]Cc1ccon1 + hydrogen atom, [H] | 4.718
C-H: C=C[CH]c1ccon1 + hydrogen atom, [H] | 3.591
C-H: C=CCc1[c]con1 + hydrogen atom, [H] | 5.271
C-H: C=CCc1c[c]on1 + hydrogen atom, [H] | 5.129